Computed positions (Å), relaxed molecules. Atoms in the order of the SMILES, hydrogens last

## O=[N+]([O-])/C=C(/O)CF

Bonds of each atom but hydrogen, with their lengths:
O1: N2 1.23
N2: O1 1.23, O3 1.22, C4 1.43
O3: N2 1.22
C4: N2 1.43, C5 1.34, H9 1.08
C5: C4 1.34, O6 1.34, C7 1.52
O6: C5 1.34, H10 0.96
C7: C5 1.52, F8 1.40, H11 1.08, H12 1.08
F8: C7 1.40

Double bonds: O1=N2, C4=C5

Angles: O1–N2–O3 124°, O1–N2–C4 118°, O3–N2–C4 117°, N2–C4–C5 122°, C4–C5–O6 118°, C4–C5–C7 126°, O6–C5–C7 116°, C5–C7–F8 107°

{"atoms": ["O", "N", "O", "C", "C", "O", "C", "F", "H", "H", "H", "H"],
 "positions": [[1.77, 0.3, 1.04], [0.78, 0.1, 1.75], [0.8, 0.07, 2.97], [-0.48, -0.11, 1.11], [-0.61, -0.1, -0.22], [-1.83, -0.31, -0.73], [0.5, 0.12, -1.23], [-0.08, 0.04, -2.5], [-1.3, -0.28, 1.79], [-1.76, -0.28, -1.69], [1.27, -0.64, -1.15], [0.94, 1.1, -1.12]]}

## COC(=O)[C@H](CO)CCl

Bonds of each atom but hydrogen, with their lengths:
C1: O2 1.44, H10 1.08, H11 1.09, H12 1.08
O2: C1 1.44, C3 1.33
C3: O2 1.33, O4 1.21, C5 1.51
O4: C3 1.21
C5: C3 1.51, C6 1.52, C8 1.52, H13 1.09
C6: C5 1.52, O7 1.42, H14 1.10, H15 1.08
O7: C6 1.42, H16 0.96
C8: C5 1.52, Cl9 1.80, H17 1.08, H18 1.09
Cl9: C8 1.80

Double bond: C3=O4

Angles: C1–O2–C3 115°, O2–C3–O4 123°, O2–C3–C5 112°, O4–C3–C5 124°, C3–C5–C6 110°, C3–C5–C8 111°, C6–C5–C8 113°, C5–C6–O7 112°, C5–C8–Cl9 112°

{"atoms": ["C", "O", "C", "O", "C", "C", "O", "C", "Cl", "H", "H", "H", "H", "H", "H", "H", "H", "H"],
 "positions": [[2.38, -0.89, 1.3], [1.36, -0.88, 0.29], [0.55, 0.18, 0.32], [0.68, 1.09, 1.1], [-0.5, 0.13, -0.77], [-1.47, 1.29, -0.62], [-0.83, 2.54, -0.8], [-1.19, -1.22, -0.81], [-1.97, -1.61, 0.76], [3.03, -0.03, 1.18], [1.92, -0.86, 2.29], [2.93, -1.81, 1.15], [0.03, 0.24, -1.72], [-2.23, 1.22, -1.41], [-1.97, 1.23, 0.34], [-0.25, 2.64, -0.04], [-1.97, -1.23, -1.56], [-0.48, -2.02, -1.01]]}